## Conformers (calculated, isolated molecules, atoms numbered as in the SMILES, hydrogens last, ±0.4 kJ/mol)

### C[C@H](c1ccnc2ccccc12)[C@H]1CC[C@@H]2CCN[C@@H]21

| conformer | shape | ΔE (kJ/mol) |
| --- | --- | --- |
| 1 | C1-C2-C3-C4 -41°; C1-C2-C13-C14 62° | 0.0 |
| 2 | C1-C2-C3-C4 -26°; C1-C2-C13-C14 -55° | 4.8 |
| 3 | C1-C2-C3-C4 -59°; C1-C2-C13-C14 -178° | 5.5 |
| 4 | C1-C2-C3-C4 115°; C1-C2-C13-C14 -176° | 6.1 |
| 5 | C1-C2-C3-C4 -66°; C1-C2-C13-C14 174° | 6.6 |

### C[C@H](c1ccnc2ccccc12)[C@@H]1CC[C@H]2CCN[C@@H]21

| conformer | shape | ΔE (kJ/mol) |
| --- | --- | --- |
| 1 | C1-C2-C3-C4 -87°; C1-C2-C13-C14 -60° | 0.0 |
| 2 | C1-C2-C3-C4 -27°; C1-C2-C13-C14 60° | 3.5 |
| 3 | C1-C2-C3-C4 -85°; C1-C2-C13-C14 -65° | 5.6 |
| 4 | C1-C2-C3-C4 -48°; C1-C2-C13-C14 -173° | 8.1 |
| 5 | C1-C2-C3-C4 -28°; C1-C2-C13-C14 55° | 9.0 |